## Calculated enthalpies of homolysis (gas phase, 298.15 K, from a machine-learned potential, ±1.8 kJ/mol)

### N#CCC=[N+]=[N-]

| bond | radicals formed | enthalpy of homolysis (kJ/mol) |
| --- | --- | --- |
| C-H | N#C[CH]C=[N+]=[N-] + hydrogen atom ([H]) | 316.9 |
| C-C | [CH2]C#N + [CH]=[N+]=[N-] | 320.6 |
| C-H | N#CC[C]=[N+]=[N-] + hydrogen atom ([H]) | 405.1 |
| C-C | [C]#N + [CH2]C=[N+]=[N-] | 416.9 |

### [N-]=[N+]=CB(O)O

| bond | radicals formed | enthalpy of homolysis (kJ/mol) |
| --- | --- | --- |
| C-H | [N-]=[N+]=[C]B(O)O + hydrogen atom ([H]) | 426.6 |
| C-B | [CH]=[N+]=[N-] + O[B]O | 457.7 |
| O-H | [N-]=[N+]=CB([O])O + hydrogen atom ([H]) | 479.6 |
| B-O | [N-]=[N+]=C[B]O + hydroxyl radical ([OH]) | 601.8 |

### [N-]=[N+]=CBr

| bond | radicals formed | enthalpy of homolysis (kJ/mol) |
| --- | --- | --- |
| C-Br | [CH]=[N+]=[N-] + bromine atom ([Br]) | 250.9 |
| C-H | [N-]=[N+]=[C]Br + hydrogen atom ([H]) | 385.4 |

### [N-]=[N+]=CC(=O)O

| bond | radicals formed | enthalpy of homolysis (kJ/mol) |
| --- | --- | --- |
| C-C | [CH]=[N+]=[N-] + O=[C]O | 398.1 |
| C-O | [N-]=[N+]=C[C]=O + hydroxyl radical ([OH]) | 445.0 |
| C-H | [N-]=[N+]=[C]C(=O)O + hydrogen atom ([H]) | 445.9 |
| O-H | [N-]=[N+]=CC([O])=O + hydrogen atom ([H]) | 464.5 |

### [N-]=[N+]=CC1CCC1

| bond | radicals formed | enthalpy of homolysis (kJ/mol) |
| --- | --- | --- |
| C-H | [N-]=[N+]=C[C]1CCC1 + hydrogen atom ([H]) | 307.1 |
| C-C | [CH]=[N+]=[N-] + [CH]1CCC1 | 367.5 |
| C-H | [N-]=[N+]=[C]C1CCC1 + hydrogen atom ([H]) | 400.3 |
| C-H | [N-]=[N+]=CC1C[CH]C1 + hydrogen atom ([H]) | 421.2 |
| C-H | [N-]=[N+]=CC1[CH]CC1 + hydrogen atom ([H]) | 421.6 |

### [N-]=[N+]=CC=O

| bond | radicals formed | enthalpy of homolysis (kJ/mol) |
| --- | --- | --- |
| C-C | [CH]=[N+]=[N-] + formyl radical ([CH]=O) | 369.0 |
| C-H | [N-]=[N+]=C[C]=O + hydrogen atom ([H]) | 370.7 |
| C-H | [N-]=[N+]=[C]C=O + hydrogen atom ([H]) | 445.3 |